# Computed bond lengths and angles (gas phase, atoms numbered as in the SMILES, hydrogens last)

## COC(=O)[C@H]1CCC[C@]1(C)C(C)=O

bond: length (Å)
C1-O2: 1.433
O2-C3: 1.346
C3=O4: 1.203
C3-C5: 1.507
C5-C6: 1.535
C6-C7: 1.544
C7-C8: 1.534
C8-C9: 1.541
C9-C10: 1.525
C9-C11: 1.526
C11-C12: 1.511
C11=O13: 1.212
C9-C5: 1.551

angle: value (degrees)
C1-O2-C3: 114.7
O2-C3-O4: 123.3
O2-C3-C5: 110.2
O4-C3-C5: 126.5
C3-C5-C6: 114.1
C3-C5-C9: 112.0
C6-C5-C9: 105.2
C5-C6-C7: 105.9
C6-C7-C8: 105.5
C7-C8-C9: 104.5
C8-C9-C10: 110.5
C8-C9-C11: 110.4
C8-C9-C5: 100.6
C10-C9-C11: 109.9

## N#CC[C@H]1C(=O)OC[C@H]1Oc1ccccc1

bond: length (Å)
N1#C2: 1.156
C2-C3: 1.462
C3-C4: 1.521
C4-C5: 1.519
C5=O6: 1.194
C5-O7: 1.352
O7-C8: 1.437
C8-C9: 1.527
C9-O10: 1.413
O10-C11: 1.371
C11:C12: 1.394
C12:C13: 1.385
C13:C14: 1.394
C14:C15: 1.386
C15:C16: 1.395
C9-C4: 1.520
C16:C11: 1.390

angle: value (degrees)
N1-C2-C3: 177.5
C2-C3-C4: 110.7
C3-C4-C5: 112.2
C3-C4-C9: 117.0
C5-C4-C9: 102.6
C4-C5-O6: 127.6
C4-C5-O7: 109.0
O6-C5-O7: 123.4
C5-O7-C8: 110.3
O7-C8-C9: 105.6
C8-C9-O10: 111.2
C8-C9-C4: 100.9
O10-C9-C4: 106.8
C9-O10-C11: 118.1

## CC(=O)N[C@H](CN)CC#N

bond: length (Å)
C1-C2: 1.507
C2=O3: 1.221
C2-N4: 1.360
N4-C5: 1.446
C5-C6: 1.522
C6-N7: 1.459
C5-C8: 1.533
C8-C9: 1.462
C9#N10: 1.156

angle: value (degrees)
C1-C2-O3: 122.3
C1-C2-N4: 115.8
O3-C2-N4: 121.9
C2-N4-C5: 120.7
N4-C5-C6: 108.9
N4-C5-C8: 111.2
C6-C5-C8: 111.2
C5-C6-N7: 110.4
C5-C8-C9: 111.8
C8-C9-N10: 178.1